Calculated positions (Å), molecules relaxed and distorted. Atoms in the order of the SMILES, hydrogens last

CC(C)OC(=O)Cc1ccc(Cl)cc1:

Relaxed:
atom  x (Å)  y (Å)  z (Å)
C1    -2.63  -0.19  -0.08
C2    -2.15  0.18   -1.47
C3    -2.71  1.49   -1.96
O4    -0.71  0.35   -1.45
C5    0.02   -0.77  -1.46
O6    -0.43  -1.88  -1.57
C7    1.49   -0.46  -1.27
C8    1.78   -0.32  0.20
C9    1.83   0.94   0.80
C10   2.05   1.07   2.16
C11   2.22   -0.07  2.93
Cl12  2.50   0.08   4.63
C13   2.18   -1.34  2.36
C14   1.95   -1.45  0.99
H15   -2.18  -1.12  0.25
H16   -3.71  -0.31  -0.09
H17   -2.38  0.60   0.62
H18   -2.37  -0.63  -2.17
H19   -3.79  1.43   -2.03
H20   -2.45  2.29   -1.27
H21   -2.31  1.74   -2.95
H22   1.73   0.46   -1.80
H23   2.06   -1.29  -1.70
H24   1.69   1.82   0.19
H25   2.09   2.04   2.63
H26   2.31   -2.21  2.97
H27   1.91   -2.43  0.54

8.90 eV higher:
atom  x (Å)  y (Å)  z (Å)
C1    -2.77  -0.20  -0.17
C2    -2.12  0.12   -1.34
C3    -2.73  1.56   -2.08
O4    -0.71  0.37   -1.45
C5    -0.03  -0.85  -1.45
O6    -0.41  -1.88  -1.56
C7    1.59   -0.49  -1.15
C8    1.70   -0.32  0.11
C9    1.85   0.77   0.81
C10   1.99   0.94   2.18
C11   2.18   0.02   2.89
Cl12  2.42   0.10   4.67
C13   2.07   -1.45  2.41
C14   1.97   -1.47  0.92
H15   -2.15  -1.10  0.26
H16   -3.89  -0.45  -0.10
H17   -2.34  0.51   0.66
H18   -2.43  -0.69  -2.25
H19   -3.79  1.47   -1.94
H20   -2.39  2.37   -1.25
H21   -2.30  1.77   -2.96
H22   1.65   0.54   -1.68
H23   2.04   -1.20  -1.77
H24   1.65   1.81   0.24
H25   2.11   2.07   2.69
H26   2.27   -2.16  2.88
H27   1.98   -2.53  0.52

C[Si](C)(C)C[C@H](C#N)CO:

Relaxed:
atom  x (Å)  y (Å)  z (Å)
C1    1.10   -2.53  -1.03
Si2   0.84   -0.70  -0.74
C3    0.18   0.11   -2.28
C4    2.45   0.09   -0.23
C5    -0.45  -0.53  0.64
C6    -1.19  0.80   0.72
C7    -0.28  1.94   0.91
N8    0.41   2.84   1.11
C9    -2.21  0.81   1.87
O10   -2.96  2.01   1.93
H11   1.45   -3.02  -0.12
H12   1.85   -2.69  -1.80
H13   0.18   -3.01  -1.35
H14   0.06   1.19   -2.15
H15   -0.79  -0.30  -2.58
H16   0.87   -0.04  -3.12
H17   3.20   -0.04  -1.01
H18   2.34   1.16   -0.04
H19   2.84   -0.37  0.68
H20   0.03   -0.74  1.60
H21   -1.19  -1.32  0.49
H22   -1.74  0.99   -0.21
H23   -2.92  0.01   1.70
H24   -1.69  0.62   2.81
H25   -2.37  2.72   2.18

3.56 eV higher:
atom  x (Å)  y (Å)  z (Å)
C1    1.11   -2.55  -1.06
Si2   0.76   -0.74  -0.76
C3    0.26   0.12   -2.22
C4    2.44   0.23   -0.28
C5    -0.45  -0.60  0.64
C6    -1.12  0.83   0.68
C7    -0.29  2.04   0.81
N8    0.43   2.86   1.24
C9    -2.12  0.82   1.92
O10   -3.02  2.05   1.87
H11   1.52   -2.95  -0.11
H12   1.79   -2.56  -1.93
H13   0.16   -2.97  -1.43
H14   -0.08  1.12   -2.19
H15   -0.81  -0.32  -2.66
H16   0.86   -0.13  -3.11
H17   3.12   0.03   -1.07
H18   2.37   1.14   -0.05
H19   2.79   -0.37  0.79
H20   0.01   -0.81  1.71
H21   -1.19  -1.33  0.67
H22   -1.78  1.03   -0.26
H23   -3.01  -0.01  1.74
H24   -1.74  0.70   2.77
H25   -2.49  2.72   2.12

CC#CCC(=O)OC(=O)Cc1ccc(OC)cc1:

6.04 eV higher:
atom  x (Å)  y (Å)  z (Å)
C1    2.12   0.17   -1.61
C2    1.38   1.34   -0.95
C3    1.21   2.45   -0.27
C4    0.78   3.66   0.11
C5    0.56   3.67   1.77
O6    0.91   4.48   2.48
O7    -0.10  2.52   2.15
C8    -1.25  2.09   1.60
O9    -1.85  2.62   0.86
C10   -1.48  0.59   2.03
C11   -1.07  -0.43  1.17
C12   -1.57  -0.56  0.00
C13   -1.12  -1.63  -0.82
C14   -0.13  -2.42  -0.46
O15   0.54   -3.46  -1.26
C16   -0.06  -3.62  -2.42
C17   0.40   -2.18  0.78
C18   -0.09  -1.25  1.59
H19   1.32   -0.16  -2.33
H20   2.03   -0.52  -0.68
H21   2.94   0.21   -2.09
H22   1.44   4.54   0.16
H23   -0.11  3.91   -0.11
H24   -2.68  0.70   2.05
H25   -1.32  0.70   3.05
H26   -2.31  0.14   -0.35
H27   -1.56  -1.67  -1.91
H28   0.08   -2.74  -3.03
H29   -1.06  -4.01  -2.38
H30   0.50   -4.47  -2.90
H31   1.23   -2.92  1.13
H32   0.34   -1.08  2.60

Relaxed:
atom  x (Å)  y (Å)  z (Å)
C1    2.02   0.16   -1.52
C2    1.56   1.40   -0.90
C3    1.20   2.44   -0.39
C4    0.79   3.69   0.23
C5    0.58   3.58   1.72
O6    0.99   4.36   2.52
O7    -0.07  2.44   2.19
C8    -1.23  2.02   1.59
O9    -1.83  2.66   0.78
C10   -1.63  0.66   2.11
C11   -1.09  -0.43  1.22
C12   -1.62  -0.62  -0.06
C13   -1.14  -1.62  -0.90
C14   -0.10  -2.44  -0.46
O15   0.46   -3.43  -1.20
C16   -0.08  -3.65  -2.49
C17   0.43   -2.26  0.82
C18   -0.06  -1.26  1.64
H19   1.28   -0.20  -2.23
H20   2.17   -0.61  -0.76
H21   2.95   0.32   -2.05
H22   1.55   4.46   0.09
H23   -0.14  4.04   -0.21
H24   -2.72  0.64   2.12
H25   -1.26  0.54   3.12
H26   -2.42  0.02   -0.41
H27   -1.57  -1.74  -1.88
H28   0.04   -2.77  -3.12
H29   -1.14  -3.92  -2.44
H30   0.48   -4.47  -2.91
H31   1.23   -2.91  1.14
H32   0.37   -1.12  2.62